# Electron affinities of radicals, computed (gas phase, 298.15 K, from a machine-learned potential, ±0.02 eV)

radical,anion,electron affinity (eV)
FC(F)(F)CN=CC[S],FC(F)(F)CN=CC[S-],2.613
N#C[CH]C=NCCO,N#C[CH-]C=NCCO,2.683
N#CCC=NCC[O],N#CCC=NCC[O-],2.531